**Conformers, calculated (gas phase, atoms numbered as in the SMILES, hydrogens last, ±0.1 kcal/mol)**

C[Si](C)(C)/C=C/C=N/O:

conformer: shape | ΔE (kcal/mol)
1: C1-Si2-C5-C6 -122°; C5-C6-C7-N8 180°; C7-N8-O9-H22 -180° | 0.00
2: C1-Si2-C5-C6 -60°; C5-C6-C7-N8 -180°; C7-N8-O9-H22 180° | 1.15
3: C1-Si2-C5-C6 120°; C5-C6-C7-N8 6°; C7-N8-O9-H22 -180° | 3.36

C[Si](C)(C)/C=C/C=N\OC(F)(F)F:

1: C1-Si2-C5-C6 -2°; C5-C6-C7-N8 179°; C7-N8-O9-C10 -178°; N8-O9-C10-F11 61° | 0.00
2: C1-Si2-C5-C6 -180°; C5-C6-C7-N8 -180°; C7-N8-O9-C10 180°; N8-O9-C10-F11 180° | 1.12
3: C1-Si2-C5-C6 3°; C5-C6-C7-N8 13°; C7-N8-O9-C10 177°; N8-O9-C10-F11 -61° | 3.70

C[Si](C)(C)/C=C\C=N\OC(F)(F)F:

1: C1-Si2-C5-C6 -60°; C5-C6-C7-N8 180°; C7-N8-O9-C10 -180°; N8-O9-C10-F11 180° | 0.00
2: C1-Si2-C5-C6 -12°; C5-C6-C7-N8 -180°; C7-N8-O9-C10 180°; N8-O9-C10-F11 179° | 0.24
3: C1-Si2-C5-C6 -25°; C5-C6-C7-N8 180°; C7-N8-O9-C10 178°; N8-O9-C10-F11 -61° | 0.34

C[Si](C)(C)/C=C/C=N\[N+](=O)[O-]:

1: C1-Si2-C5-C6 5°; C5-C6-C7-N8 -178°; C7-N8-N9-O10 -93° | 0.00
2: C1-Si2-C5-C6 65°; C5-C6-C7-N8 179°; C7-N8-N9-O10 -92° | 1.10
3: C1-Si2-C5-C6 1°; C5-C6-C7-N8 -43°; C7-N8-N9-O10 -83° | 3.76

C[Si](C)(C)/C=C\C=N\[N+](=O)[O-]:

1: C1-Si2-C5-C6 -61°; C5-C6-C7-N8 -180°; C7-N8-N9-O10 31° | 0.00
2: C1-Si2-C5-C6 -165°; C5-C6-C7-N8 -22°; C7-N8-N9-O10 -146° | 1.83

C[Si](C)(C)/C=C/C=N/c1ccc(F)cc1:

1: C1-Si2-C5-C6 122°; C5-C6-C7-N8 180°; C7-N8-C9-C10 40° | 0.00
2: C1-Si2-C5-C6 119°; C5-C6-C7-N8 4°; C7-N8-C9-C10 41° | 2.75